Calculated positions (Å) and forces (eV/Å, ±0.009), distorted molecules. Atoms in the order of the SMILES, hydrogens last

CC(C)(C)[C@@H]1CN=NN1

Energy above the relaxed shape: 4.687 eV

atom,x (Å),y (Å),z (Å),Fx (eV/Å),Fy (eV/Å),Fz (eV/Å)
C1,-0.533,-1.033,-1.538,0.734,-3.902,5.735
C2,0.035,-0.461,-0.101,2.369,-4.367,-1.129
C3,1.529,-0.222,-0.366,1.337,1.342,3.274
C4,0.030,-1.587,0.991,-5.711,-6.608,-18.369
C5,-0.762,0.692,0.367,2.473,0.277,-1.993
C6,-0.610,1.914,-0.476,-0.571,0.830,-3.241
N7,0.368,2.773,0.237,-0.035,-0.969,1.672
N8,0.481,2.318,1.430,-0.783,-0.021,-2.166
N9,-0.393,1.212,1.589,2.791,-0.727,5.470
H10,0.107,-1.989,-1.715,-1.488,1.679,-0.006
H11,-0.333,-0.308,-2.172,0.716,3.037,-3.463
H12,-1.601,-1.222,-1.395,0.184,-0.236,-0.479
H13,1.988,0.112,0.766,-0.979,-0.138,-3.169
H14,2.234,-1.099,-0.541,-1.574,0.920,-0.451
H15,1.544,0.592,-1.119,1.062,-0.457,0.509
H16,0.548,-2.684,0.615,-0.522,3.330,0.665
H17,-0.963,-2.119,1.046,0.113,1.083,-0.092
H18,0.238,-1.511,1.805,5.037,2.680,16.564
H19,-1.677,0.288,0.421,-3.901,-0.735,0.092
H20,-1.580,2.456,-0.540,0.656,-0.039,0.082
H21,-0.305,1.705,-1.617,-0.431,0.587,2.659
H22,0.080,0.486,2.310,-1.480,2.436,-2.162

Bond to hydrogen, length, relaxed length, force on H away from its neighbour:
C1–H10 1.164 1.090 -2.196
C1–H11 0.984 1.090 4.616
C1–H12 1.094 1.092 -0.201
C3–H13 1.266 1.090 -3.224
C3–H14 1.139 1.091 -1.614
C3–H15 1.109 1.090 -0.667
C4–H16 1.270 1.090 -3.286
C4–H17 1.128 1.090 -0.615
C4–H18 0.844 1.090 17.466
C5–H19 1.002 1.090 3.865
C6–H20 1.113 1.089 -0.595
C6–H21 1.199 1.086 -2.741
N9–H22 1.127 1.008 -3.573

CC(=O)CCOC(=N)CF

Energy above the relaxed shape: 0.269 eV

atom,x (Å),y (Å),z (Å),Fx (eV/Å),Fy (eV/Å),Fz (eV/Å)
C1,-2.548,1.791,1.152,0.002,0.017,-0.008
C2,-1.112,1.548,0.772,0.008,0.002,0.008
O3,-0.553,2.192,-0.085,-0.008,-0.007,0.005
C4,-0.395,0.455,1.544,-0.044,-0.020,-0.024
C5,0.858,-0.024,0.860,0.026,-0.010,0.046
O6,0.433,-0.734,-0.311,-0.070,-0.072,-0.138
C7,1.420,-1.163,-1.112,0.401,-0.107,-0.170
N8,2.644,-1.035,-0.830,-0.039,0.005,-0.003
C9,0.819,-1.786,-2.342,1.643,-0.701,-1.274
F10,1.920,-2.313,-3.241,-2.456,1.184,2.035
H11,-3.147,0.933,0.846,-0.005,-0.003,0.001
H12,-2.918,2.687,0.662,0.006,-0.011,0.012
H13,-2.646,1.883,2.235,-0.003,0.001,-0.012
H14,-0.142,0.866,2.525,0.011,0.004,0.010
H15,-1.080,-0.376,1.723,0.019,0.014,0.002
H16,1.436,-0.694,1.494,-0.005,0.010,-0.016
H17,1.492,0.807,0.559,0.005,0.009,-0.008
H18,3.205,-1.429,-1.580,-0.022,-0.005,-0.006
H19,0.169,-2.612,-2.064,0.250,-0.164,-0.228
H20,0.245,-1.040,-2.890,0.280,-0.147,-0.232

Bond to hydrogen, length, relaxed length, force on H away from its neighbour:
C1–H11 1.090 1.090 0.005
C1–H12 1.086 1.086 -0.017
C1–H13 1.091 1.091 -0.012
C4–H14 1.093 1.093 0.013
C4–H15 1.092 1.092 -0.022
C5–H16 1.089 1.089 -0.018
C5–H17 1.088 1.088 0.012
N8–H18 1.016 1.016 -0.006
C9–H19 1.087 1.087 -0.083
C9–H20 1.089 1.089 -0.132

O=CC/C(Br)=N\O

Energy above the relaxed shape: 0.187 eV

atom,x (Å),y (Å),z (Å),Fx (eV/Å),Fy (eV/Å),Fz (eV/Å)
O1,-1.510,2.180,0.734,0.882,-0.990,-0.616
C2,-0.715,1.415,0.209,-0.759,0.562,0.596
C3,-0.828,-0.095,0.248,0.205,-0.256,-0.115
C4,0.520,-0.738,0.520,-2.353,0.847,2.306
Br5,0.908,-1.132,2.324,0.010,-0.007,0.025
N6,1.418,-0.973,-0.290,1.782,-0.644,-1.390
O7,0.997,-0.610,-1.562,2.081,-0.704,-2.311
H8,0.159,1.772,-0.339,0.180,0.322,-0.147
H9,-1.143,-0.442,-0.743,-0.024,0.144,0.105
H10,-1.567,-0.373,0.986,-0.041,-0.127,0.138
H11,1.774,-0.932,-2.142,-1.962,0.852,1.409

Bond to hydrogen, length, relaxed length, force on H away from its neighbour:
C2–H8 1.092 1.102 0.323
C3–H9 1.096 1.092 -0.134
C3–H10 1.081 1.085 0.155
O7–H11 1.022 0.960 -2.561

Clc1ccc(/C=C/C=N\c2ccc(Cl)cc2)cc1

Energy above the relaxed shape: 10.563 eV

atom,x (Å),y (Å),z (Å),Fx (eV/Å),Fy (eV/Å),Fz (eV/Å)
Cl1,-5.754,2.680,0.148,-1.775,0.852,-0.283
C2,-4.247,2.177,0.555,4.751,-3.004,1.406
C3,-3.764,2.107,2.023,-0.828,2.614,-3.210
C4,-2.415,1.711,2.298,-4.408,-0.919,-4.200
C5,-1.653,0.909,1.249,-3.275,4.750,10.974
C6,-0.549,0.437,1.912,-4.685,-0.677,-5.322
C7,0.380,-0.037,1.269,6.437,-5.912,-10.579
C8,1.590,-0.510,1.757,5.879,-1.722,-2.525
N9,2.697,-1.103,1.091,-3.427,1.726,5.451
C10,2.790,-1.261,-0.204,-2.608,-1.853,-6.082
C11,2.684,-0.242,-1.117,1.459,-0.091,-1.850
C12,2.764,-0.582,-2.583,-0.756,19.003,5.021
C13,2.757,-1.662,-3.007,1.046,-17.100,-6.498
Cl14,2.778,-2.037,-4.735,-0.054,0.271,-0.002
C15,2.878,-2.890,-2.201,-1.259,6.680,0.552
C16,2.675,-2.634,-0.931,1.862,-0.838,8.179
C17,-2.263,0.933,0.161,1.446,-1.230,-11.054
C18,-3.369,1.540,-0.411,-1.674,2.031,7.546
H19,-4.542,2.767,2.594,1.985,-1.656,-0.036
H20,-2.272,1.626,3.289,1.465,-0.058,3.329
H21,-0.223,0.772,2.695,1.828,3.440,9.459
H22,0.370,-0.292,-0.057,-0.470,0.774,4.016
H23,1.908,-0.239,2.716,-0.006,-0.119,1.720
H24,2.871,0.777,-0.808,-0.398,0.130,-0.104
H25,2.713,0.357,-3.432,0.180,-2.506,2.794
H26,2.867,-3.782,-2.565,0.095,-5.142,-2.365
H27,2.759,-3.467,-0.020,-0.469,1.670,-2.837
H28,-1.538,0.639,-0.690,-1.265,-0.591,0.807
H29,-3.657,1.322,-1.326,-1.078,-0.524,-4.309

Bond to hydrogen, length, relaxed length, force on H away from its neighbour:
C3–H19 1.169 1.079 -2.273
C4–H20 1.005 1.082 3.496
C6–H21 0.912 1.087 10.039
C7–H22 1.350 1.081 -4.086
C8–H23 1.046 1.088 1.544
C11–H24 1.081 1.081 0.024
C12–H25 1.267 1.080 -3.737
C15–H26 0.963 1.079 5.653
C16–H27 1.237 1.080 -3.245
C17–H28 1.156 1.081 -1.237
C18–H29 0.984 1.080 4.440

CO/C(C)=N/CCC(=O)O

Energy above the relaxed shape: 0.734 eV

atom,x (Å),y (Å),z (Å),Fx (eV/Å),Fy (eV/Å),Fz (eV/Å)
C1,0.995,2.724,-0.707,2.167,-0.997,-0.517
O2,1.691,1.390,-0.874,0.080,2.900,0.119
C3,1.254,0.418,-0.097,-1.865,0.477,0.695
C4,2.077,-0.794,-0.312,0.080,0.129,0.224
N5,0.193,0.622,0.624,1.242,-1.633,0.130
C6,-0.270,-0.561,1.392,-2.248,0.956,-0.791
C7,-1.795,-0.823,0.986,2.679,1.508,-0.372
C8,-1.892,-1.273,-0.423,-2.317,0.222,1.642
O9,-1.041,-1.900,-0.934,1.340,-1.066,-2.115
O10,-3.156,-1.028,-0.948,1.594,-0.510,-0.888
H11,1.566,3.405,-1.366,-0.513,-0.545,0.375
H12,0.014,2.544,-0.997,-1.726,0.038,-0.851
H13,0.937,3.106,0.304,0.552,-0.404,0.291
H14,2.482,-1.147,0.606,0.298,-0.309,0.836
H15,2.890,-0.588,-0.975,0.350,0.261,-0.373
H16,1.482,-1.566,-0.724,-0.652,-0.827,-0.426
H17,0.204,-1.493,1.156,0.770,-0.306,0.130
H18,-0.287,-0.346,2.470,0.297,-0.088,-0.377
H19,-2.308,0.097,1.029,-0.857,0.924,0.667
H20,-2.146,-1.558,1.641,-1.028,-1.037,0.845
H21,-3.104,-1.396,-1.860,-0.247,0.310,0.756

Bond to hydrogen, length, relaxed length, force on H away from its neighbour:
C1–H11 1.106 1.084 -0.824
C1–H12 1.039 1.088 1.861
C1–H13 1.082 1.089 0.100
C4–H14 1.064 1.089 0.938
C4–H15 1.069 1.085 0.548
C4–H16 1.058 1.088 1.136
C6–H17 1.072 1.091 0.578
C6–H18 1.099 1.091 -0.391
C7–H19 1.054 1.088 1.251
C7–H20 1.045 1.093 1.604
O10–H21 0.985 0.966 -0.829

O=C(O)C[C@H]1CC[C@H]([N+](=O)[O-])CC1

Energy above the relaxed shape: 3.394 eV

atom,x (Å),y (Å),z (Å),Fx (eV/Å),Fy (eV/Å),Fz (eV/Å)
O1,-2.442,-0.347,-2.472,0.969,0.139,1.108
C2,-2.151,-1.354,-1.874,-3.754,-1.230,-2.921
O3,-3.038,-2.498,-2.197,1.629,1.442,1.239
C4,-1.004,-1.695,-1.027,-0.146,-0.460,0.546
C5,-0.200,-0.436,-0.601,-1.474,-3.274,1.559
C6,-1.092,0.393,0.327,9.749,-2.275,5.920
C7,-0.054,1.645,0.768,-4.456,0.295,-1.886
C8,1.158,1.118,1.437,0.887,-0.185,-2.469
N9,1.997,2.201,1.873,0.366,6.236,-4.112
O10,2.094,2.519,3.018,0.479,-0.720,1.362
O11,2.301,3.123,0.882,-0.483,-3.836,3.164
C12,1.927,0.267,0.428,3.326,-2.080,2.412
C13,1.128,-0.902,0.058,-0.765,-1.944,-4.313
H14,-3.763,-2.107,-2.719,0.632,-0.024,0.258
H15,-0.520,-2.464,-1.653,0.536,0.372,0.342
H16,-1.381,-2.251,-0.145,0.197,0.289,-0.372
H17,-0.042,0.105,-1.469,0.687,1.251,-1.650
H18,-1.287,-0.189,1.352,0.231,0.992,-2.188
H19,-1.904,0.685,-0.041,-6.521,2.694,-3.136
H20,0.172,2.213,-0.179,0.048,-0.621,1.088
H21,-0.782,2.272,1.344,1.364,-0.146,0.123
H22,0.906,0.600,2.291,-0.389,-1.356,1.840
H23,2.883,-0.253,0.947,-1.702,1.737,-0.880
H24,2.283,0.773,-0.439,0.069,0.876,-0.332
H25,0.953,-1.549,0.876,-0.470,-0.596,1.044
H26,1.654,-1.687,-0.788,-1.008,2.425,2.254

Bond to hydrogen, length, relaxed length, force on H away from its neighbour:
O3–H14 0.975 0.965 -0.618
C4–H15 1.103 1.094 -0.218
C4–H16 1.109 1.092 -0.508
C5–H17 1.035 1.094 2.143
C6–H18 1.195 1.096 -2.398
C6–H19 0.938 1.089 7.713
C7–H20 1.127 1.091 -1.217
C7–H21 1.120 1.091 -0.905
C8–H22 1.030 1.088 2.302
C12–H23 1.206 1.092 -2.477
C12–H24 1.065 1.091 0.709
C13–H25 1.058 1.095 1.250
C13–H26 1.268 1.091 -3.422

C=C(C)[C@@H]1CCC=C1c1ccc(N)cc1

Energy above the relaxed shape: 3.707 eV

atom,x (Å),y (Å),z (Å),Fx (eV/Å),Fy (eV/Å),Fz (eV/Å)
C1,2.529,0.439,-1.918,0.012,-0.028,-0.047
C2,1.514,0.967,-1.233,-0.019,0.005,0.036
C3,1.736,1.828,-0.025,0.001,0.024,-0.001
C4,0.085,0.741,-1.664,0.345,-0.302,0.203
C5,-0.539,1.996,-2.317,-0.084,-0.013,0.104
C6,-2.026,1.975,-1.934,-0.185,-0.038,-0.106
C7,-2.039,1.108,-0.707,-0.653,1.151,-1.481
C8,-0.895,0.429,-0.543,-2.382,4.860,-3.731
C9,-0.886,-0.246,0.572,9.385,-10.084,-1.564
C10,0.296,-1.596,0.299,-1.562,1.218,1.259
C11,0.545,-2.547,1.280,0.067,1.150,-1.933
C12,-0.104,-2.482,2.512,-1.271,0.833,1.364
N13,0.194,-3.397,3.527,0.045,0.034,-0.241
C14,-1.002,-1.436,2.739,1.040,-1.673,0.200
C15,-1.249,-0.495,1.753,-4.062,2.576,4.601
H16,2.355,-0.194,-2.779,0.005,0.006,0.022
H17,3.557,0.625,-1.636,-0.015,0.001,-0.006
H18,2.797,2.012,0.131,-0.021,-0.002,0.001
H19,1.332,1.346,0.867,0.002,-0.010,0.003
H20,1.230,2.791,-0.123,0.011,-0.018,0.003
H21,0.077,-0.088,-2.381,-0.027,0.014,0.058
H22,-0.070,2.883,-1.893,0.003,-0.007,0.007
H23,-0.367,2.018,-3.392,0.011,-0.041,0.017
H24,-2.639,1.526,-2.721,-0.015,0.033,-0.053
H25,-2.424,2.975,-1.756,-0.011,0.000,0.002
H26,-2.913,0.990,-0.082,0.044,0.012,0.040
H27,0.820,-1.668,-0.644,-0.036,0.099,-0.093
H28,1.256,-3.341,1.091,0.072,-0.068,-0.030
H29,0.537,-4.281,3.193,0.023,-0.035,-0.012
H30,-0.547,-3.523,4.195,0.007,0.018,0.029
H31,-1.497,-1.358,3.698,0.001,0.085,-0.125
H32,-1.936,0.316,1.959,-0.732,0.200,1.478

Bond to hydrogen, length, relaxed length, force on H away from its neighbour:
C1–H16 1.083 1.083 -0.022
C1–H17 1.082 1.082 -0.016
C3–H18 1.088 1.088 -0.021
C3–H19 1.091 1.091 0.006
C3–H20 1.092 1.092 -0.021
C4–H21 1.096 1.096 -0.048
C5–H22 1.089 1.089 -0.002
C5–H23 1.089 1.089 -0.016
C6–H24 1.094 1.094 0.033
C6–H25 1.091 1.091 0.004
C7–H26 1.081 1.081 -0.014
C10–H27 1.081 1.081 0.057
C11–H28 1.082 1.082 0.102
N13–H29 1.005 1.005 0.043
N13–H30 1.006 1.006 0.012
C14–H31 1.082 1.082 -0.105
C15–H32 1.083 1.083 0.896

C#CC/C=C/[C@@H]1C[C@H]1C

Energy above the relaxed shape: 3.168 eV

atom,x (Å),y (Å),z (Å),Fx (eV/Å),Fy (eV/Å),Fz (eV/Å)
C1,3.910,0.241,-1.259,4.980,4.284,1.345
C2,3.028,-0.476,-1.575,-5.055,-2.836,-0.367
C3,1.715,-1.307,-1.839,5.319,-2.518,-1.552
C4,0.563,-1.229,-0.951,6.097,5.007,2.982
C5,0.692,-0.345,0.114,-1.734,-2.187,-2.736
C6,-0.507,-0.259,0.883,-1.954,2.621,5.075
C7,-1.953,-0.636,0.594,3.496,1.816,-5.045
C8,-1.539,0.867,0.701,-2.078,2.047,-3.166
C9,-2.259,1.838,1.802,1.726,-4.076,0.326
H10,4.780,1.021,-1.020,-2.586,-2.496,-0.728
H11,1.516,-1.088,-2.858,-0.693,0.382,-1.017
H12,2.199,-2.450,-2.016,-1.505,2.547,0.858
H13,-0.210,-1.780,-1.200,-3.747,-2.437,-0.598
H14,1.491,0.374,0.330,-0.105,-0.831,-0.405
H15,-0.333,-0.189,2.006,0.080,-0.677,-1.156
H16,-2.002,-1.056,-0.485,-0.677,0.765,2.120
H17,-2.512,-1.025,1.332,-1.810,-1.470,2.263
H18,-1.518,1.489,-0.402,0.125,-2.070,2.999
H19,-1.550,2.613,2.017,-0.178,0.811,0.016
H20,-3.282,2.122,1.517,0.674,0.022,0.012
H21,-2.270,1.156,2.740,-0.372,1.296,-1.224

Bond to hydrogen, length, relaxed length, force on H away from its neighbour:
C1–H10 1.193 1.061 -3.665
C3–H11 1.061 1.092 1.185
C3–H12 1.254 1.092 -3.024
C4–H13 0.981 1.084 4.471
C5–H14 1.096 1.085 -0.701
C6–H15 1.139 1.084 -1.170
C7–H16 1.159 1.080 -2.222
C7–H17 1.004 1.081 3.240
C8–H18 1.266 1.083 -3.626
C9–H19 1.072 1.089 0.472
C9–H20 1.099 1.091 -0.625
C9–H21 1.160 1.090 -1.749